**Computed bonds broken and formed (gas phase, 298.15 K, bond dissociation enthalpies in kJ/mol, from a machine-learned potential, ±1.8 kJ/mol)**

O=[N+]([O-])CO + CCl → C + O=[N+]([O-])C(O)Cl; broken H-C in O=[N+]([O-])CO 363.8, C-Cl in CCl 349.7; formed H-C in C 438.0, C-Cl in O=[N+]([O-])C(O)Cl 291.7; ΔH 713.5 - 729.7 = -16.2 kJ/mol